## Bond strengths, calculated (gas phase, 298.15 K, from a machine-learned potential, ±1.8 kJ/mol)

### COCC(=O)S

bond: radicals formed, bond dissociation enthalpy (kJ/mol)
C-S: COC[C]=O + [SH], 312
C-C: [CH2]OC + O=[C]S, 321
C-O: C[O] + [CH2]C(=O)S, 332
C-O: [CH3] + [O]CC(=O)S, 351
C-H: CO[CH]C(=O)S + [H], 360
S-H: COCC(=O)[S] + [H], 371
C-H: [CH2]OCC(=O)S + [H], 409

### CS(=O)(=O)CC(=O)S

C-S: C[S](=O)=O + [CH2]C(=O)S, 267
C-S: [CH3] + O=C(S)C[S](=O)=O, 310
C-S: CS(=O)(=O)C[C]=O + [SH], 315
C-C: [CH2]S(C)(=O)=O + O=[C]S, 338
S-H: CS(=O)(=O)CC(=O)[S] + [H], 373
C-H: CS(=O)(=O)[CH]C(=O)S + [H], 413
C-H: [CH2]S(=O)(=O)CC(=O)S + [H], 440

### CSCC(=O)S

C-S: C[S] + [CH2]C(=O)S, 284
C-C: [CH2]SC + O=[C]S, 306
C-S: CSC[C]=O + [SH], 311
C-S: [CH3] + O=C(S)C[S], 317
S-H: CSCC(=O)[S] + [H], 351
C-H: CS[CH]C(=O)S + [H], 353
C-H: [CH2]SCC(=O)S + [H], 398

### N#CCC(=O)S

C-C: [CH2]C#N + O=[C]S, 294
C-S: N#CC[C]=O + [SH], 313
S-H: N#CCC(=O)[S] + [H], 370
C-H: N#C[CH]C(=O)S + [H], 377
C-C: [C]#N + [CH2]C(=O)S, 466

### NCC(=O)S

C-S: NC[C]=O + [SH], 309
C-C: [CH2]N + O=[C]S, 312
C-H: N[CH]C(=O)S + [H], 326
C-N: [NH2] + [CH2]C(=O)S, 341
S-H: NCC(=O)[S] + [H], 367
N-H: [NH]CC(=O)S + [H], 423

### O=C(S)CB(O)O

C-S: O=[C]CB(O)O + [SH], 317
C-C: O=[C]S + [CH2]B(O)O, 342
S-H: O=C([S])CB(O)O + [H], 372
C-H: O=C(S)[CH]B(O)O + [H], 389
C-B: [CH2]C(=O)S + O[B]O, 434
O-H: [O]B(O)CC(=O)S + [H], 495
B-O: O=C(S)C[B]O + [OH], 652